## Conformers, computed (gas phase, atoms numbered as in the SMILES, hydrogens last, from a machine-learned potential, ±0.4 kJ/mol)

### NCCC(=O)NCc1n[nH]nc1OC(F)(F)F

| conformer | shape | relative energy (kJ/mol) |
| --- | --- | --- |
| 1 | H18-N1-C2-C3 68°; N1-C2-C3-C4 71°; C2-C3-C4-O5 141°; C3-C4-N6-C7 177°; C4-N6-C7-C8 -102°; hydrogen bond N6-H···N1 2.02 Å | 0.0 |
| 2 | H18-N1-C2-C3 63°; N1-C2-C3-C4 66°; C2-C3-C4-O5 157°; C3-C4-N6-C7 -170°; C4-N6-C7-C8 103°; hydrogen bond N6-H···N1 2.01 Å | 3.3 |
| 3 | H18-N1-C2-C3 -67°; N1-C2-C3-C4 -69°; C2-C3-C4-O5 -148°; C3-C4-N6-C7 177°; C4-N6-C7-C8 177°; hydrogen bond N6-H···N1 2.05 Å | 5.2 |
| 4 | H18-N1-C2-C3 74°; N1-C2-C3-C4 -64°; C2-C3-C4-O5 -11°; C3-C4-N6-C7 176°; C4-N6-C7-C8 -180° | 7.2 |
| 5 | H18-N1-C2-C3 -169°; N1-C2-C3-C4 -63°; C2-C3-C4-O5 -15°; C3-C4-N6-C7 179°; C4-N6-C7-C8 -175° | 8.7 |

### NCCC(=O)c1nc[nH]n1

| conformer | shape | relative energy (kJ/mol) |
| --- | --- | --- |
| 1 | H11-N1-C2-C3 73°; N1-C2-C3-C4 -67°; C2-C3-C4-O5 -1°; C3-C4-C6-N7 -1° | 0.0 |
| 2 | H11-N1-C2-C3 61°; N1-C2-C3-C4 -66°; C2-C3-C4-O5 -3°; C3-C4-C6-N7 2° | 2.6 |
| 3 | H11-N1-C2-C3 58°; N1-C2-C3-C4 -63°; C2-C3-C4-O5 93°; C3-C4-C6-N7 -4° | 5.6 |
| 4 | H11-N1-C2-C3 67°; N1-C2-C3-C4 176°; C2-C3-C4-O5 -3°; C3-C4-C6-N7 -1° | 6.7 |
| 5 | H11-N1-C2-C3 -60°; N1-C2-C3-C4 -179°; C2-C3-C4-O5 97°; C3-C4-C6-N7 -1° | 8.0 |